# Enthalpies of homolysis, calculated (gas phase, 298.15 K, ±0.5 kcal/mol)

## Cc1ccc(CCCC(F)(F)F)cc1

bond: radicals formed, enthalpy of homolysis (kcal/mol)
C-C: [CH2]c1ccc(C)cc1 + [CH2]CC(F)(F)F, 78.4
C-H: Cc1ccc([CH]CCC(F)(F)F)cc1 + [H], 88.3
C-H: [CH2]c1ccc(CCCC(F)(F)F)cc1 + [H], 89.5
C-C: [CH2]Cc1ccc(C)cc1 + [CH2]C(F)(F)F, 93.9
C-H: Cc1ccc(C[CH]CC(F)(F)F)cc1 + [H], 99.6
C-C: [CH2]CCc1ccc(C)cc1 + F[C](F)F, 102.1
C-H: Cc1ccc(CC[CH]C(F)(F)F)cc1 + [H], 102.2
C-C: [CH3] + FC(F)(F)CCCc1cc[c]cc1, 103.5
C-C: Cc1cc[c]cc1 + [CH2]CCC(F)(F)F, 103.5
C-H: Cc1c[c]c(CCCC(F)(F)F)cc1 + [H], 112.4
C-H: Cc1[c]cc(CCCC(F)(F)F)cc1 + [H], 112.5
C-F: Cc1ccc(CCC[C](F)F)cc1 + [F], 127.7

## COC(=O)C(C)C#N

C-C: COC(=O)[CH]C#N + [CH3], 80.2
C-C: CO[C]=O + C[CH]C#N, 81.3
C-H: COC(=O)[C](C)C#N + [H], 86.4
C-O: [CH3] + CC(C#N)C([O])=O, 90.0
C-H: [CH2]OC(=O)C(C)C#N + [H], 100.1
C-O: C[O] + CC([C]=O)C#N, 101.3
C-H: [CH2]C(C#N)C(=O)OC + [H], 103.6
C-C: C[CH]C(=O)OC + [C]#N, 109.4

## FC(F)(F)c1ccc(CCC(S)Cl)cc1

C-S: FC(F)(F)c1ccc(CC[CH]Cl)cc1 + [SH], 71.2
C-Cl: FC(F)(F)c1ccc(CC[CH]S)cc1 + [Cl], 78.1
C-C: [CH2]c1ccc(C(F)(F)F)cc1 + [CH2]C(S)Cl, 78.8
C-C: [CH2]Cc1ccc(C(F)(F)F)cc1 + S[CH]Cl, 85.3
S-H: FC(F)(F)c1ccc(CCC([S])Cl)cc1 + [H], 87.9
C-H: FC(F)(F)c1ccc([CH]CC(S)Cl)cc1 + [H], 89.5
C-H: FC(F)(F)c1ccc(CC[C](S)Cl)cc1 + [H], 92.1
C-H: FC(F)(F)c1ccc(C[CH]C(S)Cl)cc1 + [H], 99.1
C-C: FC(F)(F)c1cc[c]cc1 + [CH2]CC(S)Cl, 104.5
C-C: F[C](F)F + SC(Cl)CCc1cc[c]cc1, 110.8
C-H: FC(F)(F)c1c[c]c(CCC(S)Cl)cc1 + [H], 113.0
C-H: FC(F)(F)c1[c]cc(CCC(S)Cl)cc1 + [H], 114.1
C-F: [F] + F[C](F)c1ccc(CCC(S)Cl)cc1, 119.7

## C#CCNC(=O)OC

C-H: C#C[CH]NC(=O)OC + [H], 81.9
C-N: C#C[CH2] + COC([NH])=O, 82.2
C-O: C#CCNC([O])=O + [CH3], 88.0
C-H: C#CCNC(=O)O[CH2] + [H], 99.3
C-O: C#CCN[C]=O + C[O], 99.3
C-N: C#CC[NH] + CO[C]=O, 101.2
N-H: C#CC[N]C(=O)OC + [H], 108.5
C-C: [C]#C + [CH2]NC(=O)OC, 116.1
C-H: [C]#CCNC(=O)OC + [H], 133.7

## CC(=O)CC=NCBr

C-Br: [CH2]N=CCC(C)=O + [Br], 57.8
C-C: C[C]=O + [CH2]C=NCBr, 71.5
C-N: CC(=O)CC=[N] + [CH2]Br, 74.2
C-H: CC(=O)[CH]C=NCBr + [H], 85.1
C-C: [CH3] + O=[C]CC=NCBr, 85.5
C-C: [CH2]C(C)=O + [CH]=NCBr, 85.8
C-H: CC(=O)CC=N[CH]Br + [H], 86.8
C-H: [CH2]C(=O)CC=NCBr + [H], 96.3
C-H: CC(=O)C[C]=NCBr + [H], 99.0

## COC(=O)c1cccc(C(=O)CF)c1

C-C: COC(=O)c1cccc([C]=O)c1 + [CH2]F, 81.9
C-O: [CH3] + [O]C(=O)c1cccc(C(=O)CF)c1, 88.3
C-H: COC(=O)c1cccc(C(=O)[CH]F)c1 + [H], 90.7
C-C: COC(=O)c1c[c]ccc1 + O=[C]CF, 97.6
C-H: [CH2]OC(=O)c1cccc(C(=O)CF)c1 + [H], 99.4
C-O: C[O] + O=[C]c1cccc(C(=O)CF)c1, 101.1
C-F: [CH2]C(=O)c1cccc(C(=O)OC)c1 + [F], 102.1
C-C: CO[C]=O + O=C(CF)c1c[c]ccc1, 107.6
C-H: COC(=O)c1cc[c]c(C(=O)CF)c1 + [H], 112.1
C-H: COC(=O)c1[c]c(C(=O)CF)ccc1 + [H], 112.5
C-H: COC(=O)c1c[c]cc(C(=O)CF)c1 + [H], 113.2
C-H: COC(=O)c1[c]ccc(C(=O)CF)c1 + [H], 114.0

## O=Cc1c[nH]c2ccccc12

C-H: O=[C]c1c[nH]c2ccccc12 + [H], 90.0
N-H: O=CC1=C[N]c2ccccc21 + [H], 94.5
C-C: [CH]=O + [c]1c[nH]c2ccccc12, 108.7
C-H: O=Cc1c[nH]c2c[c]ccc12 + [H], 113.0
C-H: O=Cc1c[nH]c2cc[c]cc12 + [H], 113.0
C-H: O=Cc1c[nH]c2[c]cccc12 + [H], 113.6
C-H: O=Cc1c[nH]c2ccc[c]c12 + [H], 114.3
C-H: O=Cc1[c][nH]c2ccccc12 + [H], 119.4